**Acidities, calculated (gas phase, 298.15 K, ±0.6 kcal/mol)**

CP(C)OB(O)c1cccc([Si](C)(C)C)c1

ion formed: atom; deprotonation enthalpy (kcal/mol)
- CP(C)OB([O-])c1cccc([Si](C)(C)C)c1: O; 346.6

CP(C)OB(O)c1ccnnc1COc1cc[nH]n1

- CP(C)OB([O-])c1ccnnc1COc1cc[nH]n1: O; 339.9
- CP(C)OB(O)c1ccnnc1COc1cc[n-]n1: N; 339.9